Reaction enthalpies from bond strengths (computed, gas phase, 298.15 K, bond dissociation enthalpies in kcal/mol, machine-learned potential, ±0.6 kcal/mol)

C#Cc1cnc(C(C)=O)nc1 + chlorine (ClCl) → C#Cc1cnc(C(C)=O)nc1Cl + hydrogen chloride (Cl); broken C-H in C#Cc1cnc(C(C)=O)nc1 107.3, Cl-Cl in chlorine (ClCl) 57.8; formed C-Cl in C#Cc1cnc(C(C)=O)nc1Cl 91.7, H-Cl in hydrogen chloride (Cl) 103.0; ΔH 165.1 - 194.7 = -29.6 kcal/mol

NC(=O)C1CCN(N)C(=O)C1 + ammonia (N) → NC1CCN(N)C(=O)C1 + formamide (NC=O); broken C-C in NC(=O)C1CCN(N)C(=O)C1 86.1, N-H in ammonia (N) 107.2; formed C-N in NC1CCN(N)C(=O)C1 86.6, C-H in formamide (NC=O) 93.8; ΔH 193.3 - 180.4 = 12.9 kcal/mol